Geometry, calculated (isolated molecules, Å, at the energy minimum):

21
C8H8F3NO
C 0.734 -0.673 0.286
C 0.751 0.836 0.064
H -1.935 -0.981 0.998
C -0.593 2.899 0.291
C -1.753 -0.737 -0.053
F 2.341 -1.091 -1.397
O -2.595 1.378 -0.804
H -0.707 1.277 1.587
F 2.081 -2.598 0.121
H -2.575 -1.135 -0.643
C -0.409 -1.326 -0.486
C -0.585 1.455 0.514
N -0.545 4.041 0.121
H 1.565 1.303 0.614
H -0.262 -1.154 -1.554
H 0.903 1.051 -0.995
H -0.411 -2.403 -0.327
H 0.620 -0.883 1.353
C 2.064 -1.279 -0.101
F 3.069 -0.746 0.602
C -1.759 0.766 -0.189

Structure: N#C[C@@H]1C[C@H](C(F)(F)F)CCC1=O